## Conformers (calculated, gas phase, atoms numbered as in the SMILES, hydrogens last, ±0.4 kJ/mol)

### FC(F)(F)NC(=S)NCCl

conformer: shape | ΔE (kJ/mol)
1: F1-C2-N5-C6 67°; C2-N5-C6-S7 153°; N5-C6-N8-C9 -178°; C6-N8-C9-Cl10 -177° | 0.00
2: F1-C2-N5-C6 -178°; C2-N5-C6-S7 -1°; N5-C6-N8-C9 7°; C6-N8-C9-Cl10 -75° | 5.75
3: F1-C2-N5-C6 177°; C2-N5-C6-S7 5°; N5-C6-N8-C9 -176°; C6-N8-C9-Cl10 -177° | 16.16
4: F1-C2-N5-C6 -79°; C2-N5-C6-S7 -119°; N5-C6-N8-C9 44°; C6-N8-C9-Cl10 81° | 16.28
5: F1-C2-N5-C6 12°; C2-N5-C6-S7 -136°; N5-C6-N8-C9 33°; C6-N8-C9-Cl10 72° | 18.04

### C=CCCC(=N)c1ccc(C#N)cc1

1: C1-C2-C3-C4 -117°; C2-C3-C4-C5 60°; C3-C4-C5-N6 -113°; C4-C5-C7-C8 -159° | 0.00
2: C1-C2-C3-C4 118°; C2-C3-C4-C5 -177°; C3-C4-C5-N6 -105°; C4-C5-C7-C8 -171° | 0.44
3: C1-C2-C3-C4 114°; C2-C3-C4-C5 60°; C3-C4-C5-N6 -107°; C4-C5-C7-C8 14° | 0.45
4: C1-C2-C3-C4 1°; C2-C3-C4-C5 -179°; C3-C4-C5-N6 -103°; C4-C5-C7-C8 -173° | 0.83
5: C1-C2-C3-C4 121°; C2-C3-C4-C5 -57°; C3-C4-C5-N6 121°; C4-C5-C7-C8 -42° | 2.47